Geometry and vibrations (computed, gas phase, Å, at the energy minimum)

CC(=O)NCOC(=O)/C=C/CN, C7H12N2O3

24
CC(=O)NCOC(=O)/C=C/CN
H -0.712 0.738 -4.290
H -0.966 -1.287 -1.490
C -0.351 2.110 3.749
C -0.279 0.646 3.402
H 1.222 0.526 -2.624
O 0.118 -1.143 0.736
C -0.331 -0.241 -3.990
H -1.928 -1.179 -4.842
H 0.329 -1.696 2.659
N -1.446 -1.175 -3.954
H -1.153 2.562 3.167
H 1.860 -1.260 1.822
N 0.720 0.306 2.529
H -0.602 2.208 4.801
C 0.819 -1.003 1.987
H 0.444 -0.500 -4.723
H 0.576 2.638 3.538
O 1.654 0.235 -0.153
C 0.670 -0.459 -0.282
H 1.266 1.026 2.090
C 0.332 -0.093 -2.661
O -1.050 -0.173 3.861
C -0.082 -0.670 -1.532
H -1.110 -2.116 -3.799

Harmonic vibrations (cm^-1): 25, 37, 49, 60, 85, 118, 127, 188, 210, 218, 270, 290, 352, 355, 454, 522, 568, 587, 616, 663, 701, 771, 836, 866, 878, 927, 945, 995, 1007, 1024, 1034, 1060, 1120, 1127, 1170, 1178, 1207, 1276, 1310, 1325, 1340, 1355, 1405, 1433, 1442, 1479, 1486, 1496, 1496, 1545, 1661, 1714, 1762, 1769, 2977, 3051, 3058, 3112, 3136, 3163, 3168, 3196, 3222, 3510, 3600, 3651
Zero-point energy: 124.0 kcal/mol
Entropy at 298.15 K (vibrations below 60 cm^-1 counted as 60): 492.4 J/(mol K)
Rotational constants (GHz): 2.094, 0.337, 0.332

CC(=O)NCOC(=O)/C=C/[Si](C)(C)C, C9H17NO3Si

31
CC(=O)NCOC(=O)/C=C/[Si](C)(C)C
Si -0.609 1.929 -2.385
O 0.496 -0.115 2.236
N 1.203 -2.298 2.886
H -0.004 3.824 -3.856
C 0.191 -4.499 2.962
C -1.302 0.822 -3.718
C 0.114 0.738 0.100
H 0.859 -0.708 4.124
C 1.285 -0.905 3.149
H 1.356 2.718 -3.674
H -0.506 0.290 -4.241
H -1.981 0.080 -3.298
C 0.955 -0.114 0.973
H -0.425 -4.519 2.064
H -1.598 3.397 -0.646
H 2.316 -0.574 3.077
C 0.386 0.876 -1.203
H 1.255 0.324 -1.559
H 0.961 3.848 -2.379
O -0.488 -2.667 4.350
H 1.714 -2.648 2.095
H -2.667 2.037 -1.003
H -1.855 1.404 -4.457
O 1.928 -0.740 0.619
C 0.533 3.197 -3.142
H 1.179 -4.879 2.709
H -2.570 3.399 -2.115
C -1.986 2.765 -1.446
C 0.249 -3.084 3.480
H -0.269 -5.130 3.714
H -0.720 1.232 0.582

Harmonic vibrations (cm^-1): 18, 23, 28, 56, 61, 86, 97, 107, 152, 163, 168, 175, 177, 185, 195, 214, 248, 288, 305, 348, 375, 456, 519, 569, 613, 623, 655, 675, 679, 704, 708, 731, 741, 776, 795, 862, 865, 874, 880, 887, 935, 998, 1008, 1029, 1061, 1120, 1176, 1193, 1250, 1287, 1290, 1290, 1298, 1339, 1342, 1402, 1441, 1458, 1460, 1461, 1470, 1471, 1477, 1479, 1485, 1495, 1545, 1655, 1764, 1772, 3029, 3029, 3029, 3055, 3111, 3112, 3112, 3113, 3114, 3114, 3116, 3116, 3129, 3172, 3183, 3195, 3647
Zero-point energy: 158.6 kcal/mol
Entropy at 298.15 K (vibrations below 60 cm^-1 counted as 60): 588.8 J/(mol K)
Rotational constants (GHz): 1.318, 0.198, 0.195

CC(=O)NCOC(=O)/C=C/c1ccc(F)cc1, C12H12FNO3

29
CC(=O)NCOC(=O)/C=C/c1ccc(F)cc1
H 3.792 4.738 1.965
C 0.345 3.438 -0.611
H 2.343 2.855 -0.595
C -0.468 -1.252 -0.802
C 2.005 4.027 1.069
H -0.978 -5.826 -1.211
F -2.970 -6.079 0.409
H 0.350 -1.327 -1.511
O 1.200 4.653 1.728
H -2.596 -1.650 0.895
C -1.151 -2.497 -0.463
C -0.708 -3.686 -1.050
C -1.314 -4.903 -0.764
H 0.337 3.482 -1.695
O 0.981 1.085 -1.554
C -0.745 -0.029 -0.329
H 4.087 3.530 0.693
H -0.195 4.263 -0.164
O -0.379 2.261 -0.202
C -2.231 -2.553 0.427
C -2.375 -4.913 0.121
N 1.682 3.454 -0.134
H 0.124 -3.655 -1.740
C 3.431 3.820 1.510
C 0.052 1.124 -0.777
H -1.533 0.172 0.381
C -2.848 -3.758 0.725
H -3.681 -3.815 1.409
H 3.446 3.038 2.268

Harmonic vibrations (cm^-1): 18, 21, 30, 50, 56, 81, 96, 102, 172, 189, 208, 253, 262, 350, 381, 394, 421, 426, 486, 515, 519, 526, 583, 616, 646, 659, 703, 747, 763, 799, 827, 849, 862, 879, 887, 950, 960, 978, 1007, 1015, 1019, 1033, 1060, 1114, 1120, 1175, 1179, 1198, 1225, 1275, 1278, 1313, 1323, 1340, 1343, 1359, 1405, 1440, 1449, 1478, 1485, 1496, 1544, 1553, 1636, 1655, 1692, 1759, 1769, 3058, 3113, 3136, 3161, 3162, 3187, 3196, 3197, 3211, 3219, 3220, 3651
Zero-point energy: 140.8 kcal/mol
Entropy at 298.15 K (vibrations below 60 cm^-1 counted as 60): 550.5 J/(mol K)
Rotational constants (GHz): 1.434, 0.132, 0.130

CC(=O)NCOC(=O)/C=C\c1ccc(F)cc1, C12H12FNO3

29
CC(=O)NCOC(=O)/C=C\c1ccc(F)cc1
C 1.334 3.397 3.085
O -2.176 -3.290 -3.172
H -4.170 -2.179 -0.855
C 1.907 1.223 -0.504
C 0.658 -1.016 -0.566
H 0.046 -3.462 -0.189
H -1.959 -2.193 -0.226
C -0.307 -3.072 -1.139
H 2.542 1.815 -1.155
C -2.516 -2.787 -2.121
H -0.193 -3.789 -1.942
C 0.850 2.101 3.044
C 1.533 0.055 -1.066
H 2.654 3.651 0.012
F 1.174 4.114 4.207
O 0.534 -1.964 -1.515
H -3.878 -1.171 -2.278
H 0.357 1.688 3.912
H 2.351 4.987 2.082
C 1.982 3.975 2.010
C 1.659 1.902 0.768
O 0.093 -1.096 0.504
H 0.635 0.348 1.840
C 2.143 3.217 0.861
C 1.012 1.355 1.885
H -4.608 -2.762 -2.479
H 1.906 -0.143 -2.060
C -3.884 -2.194 -1.904
N -1.677 -2.711 -1.038

Harmonic vibrations (cm^-1): 9, 19, 35, 50, 64, 79, 111, 117, 155, 177, 254, 267, 291, 353, 404, 412, 421, 436, 474, 508, 519, 552, 612, 623, 654, 685, 694, 714, 760, 795, 829, 842, 853, 871, 877, 947, 965, 998, 1005, 1006, 1020, 1036, 1060, 1119, 1122, 1173, 1185, 1198, 1208, 1272, 1280, 1292, 1330, 1340, 1362, 1404, 1435, 1444, 1478, 1479, 1489, 1496, 1543, 1551, 1630, 1652, 1675, 1754, 1771, 3057, 3113, 3133, 3138, 3167, 3183, 3195, 3198, 3213, 3219, 3256, 3651
Zero-point energy: 141.2 kcal/mol
Entropy at 298.15 K (vibrations below 60 cm^-1 counted as 60): 545.1 J/(mol K)
Rotational constants (GHz): 1.112, 0.164, 0.154